## Enthalpies of isomers (calculated, isolated molecules, 298.15 K, machine-learned potential, ±1 kJ/mol)

### C10H12O3S

{"isomer": "C#C[C@@H]1C[C@@H](C(=O)O)[C@H](OC=C)CS1", "delta_h_relative_to_the_lowest_isomer_listed_kj_per_mol": 0.0}
{"isomer": "C#C[C@@H]1C[C@H](C(=O)O)[C@@H](OC=C)CS1", "delta_h_relative_to_the_lowest_isomer_listed_kj_per_mol": 3.7}
{"isomer": "C#C[C@@H]1C[C@H](C(=O)O)[C@H](OC=C)CS1", "delta_h_relative_to_the_lowest_isomer_listed_kj_per_mol": 9.6}
{"isomer": "C#C[C@@H]1C[C@@H](C(=O)O)[C@@H](OC=C)CS1", "delta_h_relative_to_the_lowest_isomer_listed_kj_per_mol": 12.0}

### C12H15FO

{"isomer": "CC(C)(C)[C@@H]1O[C@H]1c1ccc(F)cc1", "delta_h_relative_to_the_lowest_isomer_listed_kj_per_mol": 0.0}
{"isomer": "CC(C)(C)[C@@H]1O[C@@H]1c1ccc(F)cc1", "delta_h_relative_to_the_lowest_isomer_listed_kj_per_mol": 14.1}

### C12H20S

{"isomer": "C1CC[C@@H]2S[C@H]3CCCC[C@@H]3[C@H]2C1", "delta_h_relative_to_the_lowest_isomer_listed_kj_per_mol": 0.0}
{"isomer": "C1CC[C@@H]2S[C@@H]3CCCC[C@@H]3[C@H]2C1", "delta_h_relative_to_the_lowest_isomer_listed_kj_per_mol": 2.1}
{"isomer": "C1CC[C@@H]2S[C@H]3CCCC[C@H]3[C@@H]2C1", "delta_h_relative_to_the_lowest_isomer_listed_kj_per_mol": 16.5}
{"isomer": "C1CC[C@@H]2S[C@@H]3CCCC[C@H]3[C@H]2C1", "delta_h_relative_to_the_lowest_isomer_listed_kj_per_mol": 24.2}